## Reaction enthalpies from bond strengths (computed, gas phase, 298.15 K, bond dissociation enthalpies in kcal/mol, ±0.6 kcal/mol)

O=C(NC12CCNC1CCNC2)C1CS1 + O (water) → O=C(O)C1CS1 + NC12CCNC1CCNC2: ΔH 7.7 kcal/mol
  broken: C-N in O=C(NC12CCNC1CCNC2)C1CS1 98.2, O-H in O (water) 118.6
  formed: C-O in O=C(O)C1CS1 108.9, N-H in NC12CCNC1CCNC2 100.2